Computed enthalpies of isomers (gas phase, 298.15 K)

**C6H5F3N2O2 (±2 kJ/mol)**

{"isomer": "N#CC[C@@](O)(C#N)COC(F)(F)F", "enthalpy_above_the_lowest_of_these_kj_per_mol": 9.9}
{"isomer": "N#CCC[C@@](O)(C#N)OC(F)(F)F", "enthalpy_above_the_lowest_of_these_kj_per_mol": 0.0}

**C12H19NO2 (±1 kJ/mol)**

{"isomer": "CC(=O)NC(=O)C1(C)C[C@@H]2CCC[C@H]2C1", "enthalpy_above_the_lowest_of_these_kj_per_mol": 36.2}
{"isomer": "CC(=O)NC(=O)[C@@]1(C)C[C@H]2CCC[C@H]2C1", "enthalpy_above_the_lowest_of_these_kj_per_mol": 2.1}
{"isomer": "CC(=O)NC(=O)[C@]1(C)C[C@H]2CCC[C@H]2C1", "enthalpy_above_the_lowest_of_these_kj_per_mol": 0.0}

**C12H11NO (±1 kJ/mol)**

{"isomer": "C#Cc1cccc(/C=C\\CC(N)=O)c1", "enthalpy_above_the_lowest_of_these_kj_per_mol": 8.7}
{"isomer": "C#Cc1cccc(/C=C/CC(N)=O)c1", "enthalpy_above_the_lowest_of_these_kj_per_mol": 0.0}

**C14H11Cl2N3O4S (±1.4 kJ/mol)**

{"isomer": "CCOc1cc2cncc(CO[C@@]3(Cl)Oc4snnc4[C@H]3Cl)c2o1", "enthalpy_above_the_lowest_of_these_kj_per_mol": 9.6}
{"isomer": "CCOc1cc2cncc(CO[C@@]3(Cl)Oc4snnc4[C@@H]3Cl)c2o1", "enthalpy_above_the_lowest_of_these_kj_per_mol": 0.0}

**C8H9BrO (±0.8 kJ/mol)**

{"isomer": "CC(=O)/C=C/C=C\\C=C\\Br", "enthalpy_above_the_lowest_of_these_kj_per_mol": 8.9}
{"isomer": "CC(=O)/C=C/C=C\\C=C/Br", "enthalpy_above_the_lowest_of_these_kj_per_mol": 7.3}
{"isomer": "CC(=O)/C=C/C=C/C=C/Br", "enthalpy_above_the_lowest_of_these_kj_per_mol": 2.4}
{"isomer": "CC(=O)/C=C/C=C/C=C\\Br", "enthalpy_above_the_lowest_of_these_kj_per_mol": 0.0}

**C12H7FN6O (±1.3 kJ/mol)**

{"isomer": "C#Cc1nc(OC)n(/C(F)=C/C#Cc2cncnn2)n1", "enthalpy_above_the_lowest_of_these_kj_per_mol": 3.4}
{"isomer": "C#Cc1nc(OC)n(/C(F)=C\\C#Cc2cncnn2)n1", "enthalpy_above_the_lowest_of_these_kj_per_mol": 0.0}

**C11H16F3N3O (±3 kJ/mol)**

{"isomer": "CC(C)(C)[C@H]1[C@H](C(F)(F)F)c2nnoc2[C@@H]1CN", "enthalpy_above_the_lowest_of_these_kj_per_mol": 148.9}
{"isomer": "N#CN[C@@]12NCCCC[C@@H]1CC[C@H]2OC(F)(F)F", "enthalpy_above_the_lowest_of_these_kj_per_mol": 17.9}
{"isomer": "N#C[C@@H]1N[C@@H]2CC[C@@H](O)C[C@@H]2[C@H]1[C@@H](N)C(F)(F)F", "enthalpy_above_the_lowest_of_these_kj_per_mol": 0.0}

**C14H22N2O3 (±3 kJ/mol)**

{"isomer": "CC(C)c1ccc(CO)cc1O[C@@H]1NCC[C@H]1NO", "enthalpy_above_the_lowest_of_these_kj_per_mol": 122.9}
{"isomer": "COC(=O)[C@@]1(N(C#N)[C@H]2CCCCCO2)CC[C@H]1C", "enthalpy_above_the_lowest_of_these_kj_per_mol": 50.5}
{"isomer": "CCOc1ncc(CO[C@@H]2C[C@@H]3CCCN[C@@H]3C2)o1", "enthalpy_above_the_lowest_of_these_kj_per_mol": 28.9}
{"isomer": "CC(=O)C[C@@H](C)c1[nH]ccc1N(C)[C@@H]1OCC[C@@H]1O", "enthalpy_above_the_lowest_of_these_kj_per_mol": 0.0}